Enthalpies of homolysis of CC(C)CNC(=O)c1ccccc1, computed (isolated molecules, 298.15 K, ±0.02 eV)

bond: radicals formed | enthalpy of homolysis (eV)
- C-H: CC(C)CNC(=O)c1cc[c]cc1 + hydrogen atom ([H]) | 4.893
- C-H: CC(C)CNC(=O)c1c[c]ccc1 + hydrogen atom ([H]) | 4.889
- C-H: CC(C)CNC(=O)c1[c]cccc1 + hydrogen atom ([H]) | 4.793
- N-H: CC(C)C[N]C(=O)c1ccccc1 + hydrogen atom ([H]) | 4.585
- C-H: [CH2]C(C)CNC(=O)c1ccccc1 + hydrogen atom ([H]) | 4.412
- C-C: CC(C)CN[C]=O + phenyl radical ([c]1ccccc1) | 4.381
- C-H: C[C](C)CNC(=O)c1ccccc1 + hydrogen atom ([H]) | 4.226
- C-N: CC(C)C[NH] + O=[C]c1ccccc1 | 4.174
- C-N: [CH2]C(C)C + [NH]C(=O)c1ccccc1 | 4.131
- C-H: CC(C)[CH]NC(=O)c1ccccc1 + hydrogen atom ([H]) | 4.053
- C-C: methyl radical ([CH3]) + C[CH]CNC(=O)c1ccccc1 | 3.867
- C-C: isopropyl radical (C[CH]C) + [CH2]NC(=O)c1ccccc1 | 3.553